Effects of one substituent, computed (gas phase, 298.15 K, machine-learned potential, ±0.6 kcal/mol)

Bond dissociation enthalpy

substituent: molecule; product; bond dissociation enthalpy (kcal/mol)
- mercapto: CC(S)CCc1ccccc1; CC(S)[CH]Cc1ccccc1 + [H]; 98.0
- methylthio: CSC(C)CCc1ccccc1; CSC(C)[CH]Cc1ccccc1 + [H]; 98.2
- isopropyl: CC(C)C(C)CCc1ccccc1; CC(C)C(C)[CH]Cc1ccccc1 + [H]; 98.3
- methoxycarbonyl: COC(=O)C(C)CCc1ccccc1; COC(=O)C(C)[CH]Cc1ccccc1 + [H]; 99.4
- methylsulfonyloxy: CC(CCc1ccccc1)OS(C)(=O)=O; CC([CH]Cc1ccccc1)OS(C)(=O)=O + [H]; 100.0

substituent: molecule; product; bond dissociation enthalpy (kcal/mol)
- benzyl: CCc1cc2ccc(Cc3ccccc3)cc2o1; CCc1[c]c2ccc(Cc3ccccc3)cc2o1 + [H]; 119.9
- hydroxymethyl: CCc1cc2ccc(CO)cc2o1; CCc1[c]c2ccc(CO)cc2o1 + [H]; 120.0
- acetyl: CCc1cc2ccc(C(C)=O)cc2o1; CCc1[c]c2ccc(C(C)=O)cc2o1 + [H]; 120.2
- cyano: CCc1cc2ccc(C#N)cc2o1; CCc1[c]c2ccc(C#N)cc2o1 + [H]; 120.3
- trifluoromethyl: CCc1cc2ccc(C(F)(F)F)cc2o1; CCc1[c]c2ccc(C(F)(F)F)cc2o1 + [H]; 120.4

Condensation of the acid with methylamine with CN

substituent: molecule; product; reaction enthalpy (kcal/mol)
- bromo: O=C(O)C(NBr)C(F)F; CNC(=O)C(NBr)C(F)F + O; -10.5
- dihydroxyboryl: O=C(O)C(NB(O)O)C(F)F; CNC(=O)C(NB(O)O)C(F)F + O; -10.4
- dimethylphosphino: CP(C)NC(C(=O)O)C(F)F; CNC(=O)C(NP(C)C)C(F)F + O; -10.3
- dimethylamino: CN(C)NC(C(=O)O)C(F)F; CNC(=O)C(NN(C)C)C(F)F + O; -8.9
- cyclopropyl: O=C(O)C(NC1CC1)C(F)F; CNC(=O)C(NC1CC1)C(F)F + O; -7.8